Relaxed molecules: calculated positions (Å); atoms in the order of the SMILES, hydrogens last

# COCc1ccc(F)o1

atom	x (Å)	y (Å)	z (Å)
C1	0.087	-1.590	-1.748
O2	1.231	-0.801	-1.503
C3	1.418	-0.528	-0.129
C4	0.361	0.330	0.463
C5	-0.636	0.107	1.354
C6	-1.349	1.345	1.515
C7	-0.707	2.198	0.693
F8	-0.906	3.464	0.420
O9	0.322	1.643	0.046
H10	0.138	-2.536	-1.197
H11	-0.831	-1.071	-1.465
H12	0.070	-1.798	-2.813
H13	1.452	-1.458	0.448
H14	2.386	-0.036	-0.058
H15	-0.842	-0.829	1.841
H16	-2.198	1.563	2.135

# O=S(=O)(O)O[C@@H]1CCC[C@H]1c1ccccc1

atom	x (Å)	y (Å)	z (Å)
O1	0.314	3.818	1.677
S2	0.604	2.646	0.957
O3	1.479	2.634	-0.163
O4	1.130	1.616	2.017
O5	-0.785	2.046	0.527
C6	-0.875	1.148	-0.602
C7	-2.187	1.388	-1.332
C8	-2.462	0.057	-2.067
C9	-1.428	-0.947	-1.514
C10	-0.939	-0.323	-0.201
C11	0.328	-0.907	0.358
C12	1.551	-0.752	-0.303
C13	2.723	-1.260	0.247
C14	2.692	-1.941	1.461
C15	1.479	-2.112	2.119
C16	0.309	-1.596	1.571
H17	1.481	0.834	1.562
H18	-0.020	1.335	-1.251
H19	-2.130	2.247	-1.996
H20	-2.955	1.593	-0.587
H21	-3.477	-0.282	-1.870
H22	-2.364	0.165	-3.144
H23	-0.582	-1.043	-2.196
H24	-1.836	-1.945	-1.363
H25	-1.728	-0.414	0.551
H26	1.598	-0.212	-1.239
H27	3.662	-1.117	-0.270
H28	3.603	-2.329	1.889
H29	1.444	-2.635	3.064
H30	-0.629	-1.712	2.098

# N#CCCC(=N)OCc1ccncc1

atom	x (Å)	y (Å)	z (Å)
N1	-2.588	4.060	0.271
C2	-2.826	2.974	-0.046
C3	-3.094	1.597	-0.465
C4	-1.951	1.032	-1.315
C5	-0.644	0.990	-0.572
N6	0.473	1.477	-0.918
O7	-0.792	0.321	0.590
C8	0.398	0.169	1.378
C9	1.274	-0.930	0.846
C10	2.583	-0.690	0.453
C11	3.351	-1.752	-0.012
N12	2.901	-3.004	-0.116
C13	1.636	-3.223	0.257
C14	0.793	-2.232	0.743
H15	-3.235	0.987	0.424
H16	-4.021	1.585	-1.035
H17	-1.825	1.624	-2.220
H18	-2.213	0.015	-1.605
H19	0.387	1.963	-1.803
H20	0.936	1.113	1.410
H21	0.029	-0.083	2.370
H22	2.991	0.310	0.489
H23	4.375	-1.589	-0.321
H24	1.284	-4.241	0.166
H25	-0.220	-2.474	1.033